## Calculated bond lengths and angles (gas phase, atoms numbered as in the SMILES, hydrogens last)

### CC(C)(C)[C@@H]1S[C@@H](Cl)[C@@](C)(C(F)(F)F)C[C@H]1O

bond	length (Å)
C1-C2	1.528
C2-C3	1.532
C2-C4	1.533
C2-C5	1.555
C5-S6	1.829
S6-C7	1.794
C7-Cl8	1.800
C7-C9	1.540
C9-C10	1.536
C9-C11	1.536
C11-F12	1.340
C11-F13	1.342
C11-F14	1.332
C9-C15	1.529
C15-C16	1.527
C16-O17	1.421
C16-C5	1.535

angle	value (degrees)
C1-C2-C3	109.2
C1-C2-C4	109.4
C1-C2-C5	111.3
C3-C2-C4	106.8
C3-C2-C5	110.2
C4-C2-C5	109.8
C2-C5-S6	109.1
C2-C5-C16	116.1
S6-C5-C16	107.8
C5-S6-C7	99.9
S6-C7-Cl8	110.2
S6-C7-C9	112.6
Cl8-C7-C9	112.8
C7-C9-C10	108.3

### CC(C)(C)[C@@H]1S[C@H](Cl)[C@@](C)(C(F)(F)F)C[C@@H]1O

bond	length (Å)
C1-C2	1.529
C2-C3	1.530
C2-C4	1.530
C2-C5	1.549
C5-S6	1.822
S6-C7	1.809
C7-Cl8	1.783
C7-C9	1.541
C9-C10	1.528
C9-C11	1.537
C11-F12	1.340
C11-F13	1.332
C11-F14	1.343
C9-C15	1.550
C15-C16	1.529
C16-O17	1.414
C16-C5	1.528

angle	value (degrees)
C1-C2-C3	108.9
C1-C2-C4	108.6
C1-C2-C5	109.0
C3-C2-C4	108.8
C3-C2-C5	113.4
C4-C2-C5	108.1
C2-C5-S6	110.7
C2-C5-C16	117.7
S6-C5-C16	107.8
C5-S6-C7	96.8
S6-C7-Cl8	105.2
S6-C7-C9	113.2
Cl8-C7-C9	113.6
C7-C9-C10	112.6